**Calculated conformers of O=N[C@H](CC(F)F)c1ccc([N+](=O)[O-])cc1 (gas phase, atoms numbered as in the SMILES, hydrogens last, ±0.004 eV)**

| conformer | shape | ΔE (eV) |
| --- | --- | --- |
| 1 | O1-N2-C3-C4 9°; N2-C3-C4-C5 178°; C3-C4-C5-F6 -176°; N2-C3-C8-C9 -120°; C10-C11-N12-O13 1° | 0.000 |
| 2 | O1-N2-C3-C4 8°; N2-C3-C4-C5 71°; C3-C4-C5-F6 176°; N2-C3-C8-C9 62°; C10-C11-N12-O13 -179° | 0.015 |
| 3 | O1-N2-C3-C4 -125°; N2-C3-C4-C5 69°; C3-C4-C5-F6 62°; N2-C3-C8-C9 -121°; C10-C11-N12-O13 -180° | 0.018 |
| 4 | O1-N2-C3-C4 9°; N2-C3-C4-C5 168°; C3-C4-C5-F6 65°; N2-C3-C8-C9 -118°; C10-C11-N12-O13 -179° | 0.032 |
| 5 | O1-N2-C3-C4 -127°; N2-C3-C4-C5 75°; C3-C4-C5-F6 -63°; N2-C3-C8-C9 -120°; C10-C11-N12-O13 1° | 0.056 |